Bond strengths (calculated, gas phase, 298.15 K, machine-learned potential, ±0.4 kcal/mol)

N#CCN=CCCl:

bond: radicals formed; bond dissociation enthalpy (kcal/mol)
C-C: [C]#N + [CH2]N=CCCl; 104.4
C-H: N#CCN=[C]CCl + [H]; 100.1
C-C: [CH]=NCC#N + [CH2]Cl; 88.4
C-H: N#CCN=C[CH]Cl + [H]; 87.1
C-H: N#C[CH]N=CCCl + [H]; 82.8
C-Cl: [CH2]C=NCC#N + [Cl]; 71.8
C-N: [CH2]C#N + [N]=CCCl; 65.8

Sc1cnc(Cl)cn1:

C-H: Sc1cnc(Cl)[c]n1 + [H]; 109.2
C-H: Sc1[c]nc(Cl)cn1 + [H]; 108.2
C-Cl: Sc1cn[c]cn1 + [Cl]; 92.9
C-S: [SH] + Clc1cn[c]cn1; 85.4
S-H: [S]c1cnc(Cl)cn1 + [H]; 85.1